Distorted molecules: calculated positions (bohr) and forces (hartree/bohr, ±0.00018); atoms in the order of the SMILES, hydrogens last

CO/C(COC(F)(F)F)=N\CCC#N

Energy above the relaxed shape: 0.0108 hartree

atom x y z Fx Fy Fz
C1 1.903 -3.467 0.531 -0.0101 0.0192 -0.0111
O2 -0.518 -2.325 -0.189 0.0124 0.0147 0.0062
C3 -0.586 0.283 -0.493 0.0227 -0.0503 -0.0050
C4 1.725 1.568 -1.520 -0.0034 -0.0086 0.0199
O5 2.378 0.435 -3.814 -0.0132 -0.0160 -0.0227
C6 4.525 1.205 -4.884 -0.0009 -0.0129 0.0153
F7 4.539 3.641 -5.264 0.0045 0.0259 -0.0030
F8 4.866 0.060 -7.034 -0.0042 -0.0088 -0.0149
F9 6.471 0.608 -3.407 0.0143 0.0034 0.0070
N10 -2.534 1.503 -0.061 -0.0238 0.0363 0.0028
C11 -4.685 0.368 1.130 -0.0143 -0.0336 -0.0192
C12 -4.653 0.890 3.898 0.0043 0.0084 0.0325
C13 -2.347 -0.047 5.150 0.0148 -0.0072 -0.0014
N14 -0.433 -0.784 5.949 -0.0164 0.0064 -0.0044
H15 2.565 -2.650 2.343 -0.0028 -0.0063 -0.0122
H16 3.207 -3.169 -1.066 0.0000 -0.0034 0.0123
H17 1.454 -5.448 0.719 0.0022 -0.0030 0.0026
H18 3.274 1.364 -0.202 0.0048 0.0007 0.0060
H19 1.245 3.502 -1.712 -0.0023 0.0192 -0.0053
H20 -6.467 1.175 0.391 0.0122 -0.0022 -0.0006
H21 -4.738 -1.728 0.814 -0.0013 0.0174 0.0021
H22 -6.277 0.050 4.894 0.0039 0.0046 -0.0069
H23 -4.656 2.941 4.213 -0.0035 -0.0039 0.0003

N#Cc1ccc(CO/C=C\C(F)F)cc1

Energy above the relaxed shape: 0.0518 hartree

atom x y z Fx Fy Fz
N1 -4.535 8.874 -3.555 0.0690 -0.0813 0.0299
C2 -3.128 7.143 -2.969 -0.0920 0.1095 -0.0381
C3 -1.624 5.041 -2.485 -0.0084 0.0119 -0.0011
C4 -1.518 4.088 -0.161 -0.0038 -0.0315 0.0948
C5 0.057 1.952 0.483 -0.0279 0.0530 -0.0507
C6 1.449 1.005 -1.446 0.0215 -0.0462 -0.0642
C7 3.156 -1.440 -1.081 0.0128 0.0505 -0.0068
O8 2.380 -2.714 1.080 -0.0171 -0.0191 0.0104
C9 0.067 -3.986 0.852 0.0654 0.0251 0.0283
C10 -1.001 -4.978 2.845 -0.0479 -0.0368 -0.0058
C11 -0.131 -4.715 5.421 -0.0181 -0.0184 0.0504
F12 -1.742 -3.218 6.859 0.0108 -0.0028 -0.0160
F13 -0.106 -6.990 6.798 -0.0034 0.0128 -0.0237
C14 1.210 1.895 -4.078 -0.0057 0.0067 0.0698
C15 -0.351 3.979 -4.428 0.0495 -0.0249 -0.0590
H16 -2.733 4.922 1.392 0.0177 -0.0098 -0.0222
H17 -0.001 1.139 2.239 0.0014 -0.0148 0.0409
H18 3.273 -2.671 -2.799 -0.0064 0.0105 0.0131
H19 5.133 -0.645 -0.704 -0.0247 -0.0185 -0.0030
H20 -0.466 -4.233 -0.984 -0.0213 -0.0069 -0.0453
H21 -2.662 -6.216 2.455 0.0136 0.0151 0.0089
H22 1.730 -4.055 5.576 0.0229 0.0175 0.0016
H23 2.417 0.937 -5.392 -0.0029 0.0043 -0.0135
H24 -0.372 4.929 -6.251 -0.0049 -0.0056 0.0012